# Computed geometry (gas phase, Å, at the energy minimum)

27
C14H9N3S
C -2.7014 -0.8588 -3.0940
C -0.5974 2.9624 -1.0667
H 1.7185 -2.6057 2.2897
C 1.5018 0.6343 3.2755
C 0.6974 0.4316 1.1443
H -3.0781 -1.4662 -3.9136
N -0.0840 2.3950 0.0053
H -1.4074 2.7829 -3.0651
C 0.1197 1.0613 -0.0313
H 1.7178 1.2725 4.1231
C 2.3727 -1.2874 4.5465
H -3.4630 -0.1455 -2.7913
N 0.9771 1.2062 2.2158
C -0.7800 0.8994 -2.2742
C 1.7912 -0.7467 3.3549
H -0.1062 -1.7197 -2.0265
C 0.0980 -1.1441 -1.1351
H -2.4392 -1.5034 -2.2589
C 0.9463 -0.9573 1.1246
H -0.7436 4.0342 -1.0173
C 1.5088 -1.5450 2.2681
S -1.2469 0.0075 -3.7319
N 2.8473 -1.7130 5.5134
C -0.1914 0.2591 -1.1528
C 0.6431 -1.7289 -0.0413
H 0.8674 -2.7870 -0.0348
C -0.9687 2.2621 -2.2265

Structure: CSc1ccnc2c1ccc1cc(C#N)cnc12

37
C15H13ClN6S2
C -1.4265 0.9373 -0.1353
Cl 4.4409 -0.0433 -1.2141
H 1.5190 -0.2609 0.0732
H 1.4293 -3.5001 -1.3500
C -0.6804 0.8303 -2.2120
H 3.6579 -2.1545 -0.5733
N 2.3285 -0.6500 3.9375
C 0.9551 -2.6133 -1.7647
C 4.3548 -1.4665 3.2714
S 2.1894 -1.4296 -2.3349
C 3.1238 -1.2379 -0.8106
H 0.2890 -2.1579 -1.0370
N -1.4345 0.8323 1.2486
H 4.7938 -1.6563 1.1811
C 0.6690 -0.0441 2.3658
H -5.7479 1.4629 -0.8090
S -4.3578 2.3789 -2.5528
C 4.0519 -1.3890 1.9176
C 2.7917 -0.9283 1.5684
C -2.9288 1.7032 -1.8258
H 5.3233 -1.8218 3.5947
C -5.5713 2.4496 -1.2241
N 3.5307 -1.1172 4.2569
H 0.1122 0.5745 -2.9021
H -2.9170 1.3377 2.7111
H -6.4761 2.8150 -1.7045
C -2.6642 1.3105 1.6647
C -2.6762 1.4776 -0.4685
C -0.3813 0.3752 1.9488
C 1.9659 -0.5562 2.6595
C -1.8767 1.3581 -2.6885
N -0.4183 0.5975 -0.9160
N -3.4249 1.6984 0.6852
H -1.9952 1.5014 -3.7536
H 0.3862 -2.8977 -2.6472
N 2.3260 -0.8448 0.2789
H -5.2614 3.1289 -0.4394

Structure: CSc1ccnc2c1ncn2C#Cc1nnccc1N[C@H](Cl)SC

21
C10H9NS
C -2.1388 2.3162 1.0721
C 0.6103 -0.5216 -0.4451
C 0.8266 -1.6335 0.3331
C -0.3119 0.4607 0.0313
H 2.9350 -1.5579 -3.1191
C -1.8601 1.1759 1.7791
C -0.6176 1.6461 -0.6783
H 1.8261 -2.5909 -2.2012
H 0.3163 -2.6430 2.1654
H 1.5082 -2.4154 0.0374
C 0.1387 -1.7626 1.5591
H -2.8407 3.0386 1.4637
H -2.3241 0.9666 2.7320
C 2.4247 -1.6838 -2.1677
C -1.5113 2.5535 -0.1688
C -0.9427 0.2227 1.2778
N -0.7140 -0.8895 2.0368
H -1.7360 3.4552 -0.7204
H -0.1414 1.8360 -1.6304
S 1.3894 -0.2296 -1.9845
H 3.1633 -1.7437 -1.3721

Structure: CSc1ccnc2ccccc12

20
C9H8N2S
C 0.9826 -0.9108 0.2969
C -0.2046 -0.1725 0.0093
H 2.5806 0.8070 -1.3920
C -1.0387 0.1833 1.0990
C -2.5020 1.2430 -0.4757
C 1.2087 -1.2572 1.6094
N -0.7907 -0.1645 2.3923
C -2.2115 0.9207 0.8209
C -1.6182 0.8200 -1.4922
H -2.8475 1.1973 1.6496
H 3.2772 -0.3280 -2.5599
H -3.3899 1.8007 -0.7348
C 0.2938 -0.8717 2.6105
C 2.3852 -0.0795 -1.9893
H 0.4868 -1.1514 3.6390
H -1.8417 1.0505 -2.5268
H 2.0969 -1.8110 1.8787
S 2.1065 -1.5036 -0.9141
N -0.5126 0.1434 -1.2768
H 1.5390 0.0841 -2.6440

Structure: CSc1ccnc2cccnc12

50
C18H26N2O2S2
C -2.4100 0.3929 -4.0267
H -0.2047 -0.2940 -0.1111
H -0.7165 0.7952 -2.1354
C 0.7989 0.8491 2.0241
H -2.0135 -2.7264 -2.3726
H 0.1939 2.7289 3.8290
C -1.2441 -0.3269 -0.4475
C -1.9048 -1.5943 0.1000
S -0.9768 -0.6116 -4.5470
H -0.9434 -3.1283 -3.6730
H 0.0694 2.5300 1.1288
C -0.0670 -3.4960 -1.7714
C 4.8426 1.9502 1.5567
C -1.5458 1.1740 1.3712
H -0.4838 -2.3559 1.4997
H 1.6092 3.4172 4.6738
O 0.5907 -0.2578 2.4953
C 3.1781 0.4152 1.6919
O -1.8958 0.8542 0.0523
H -2.5009 -1.3140 0.9697
H -2.2166 1.9779 1.6645
H 5.8937 2.1513 1.3961
C -0.8974 -2.6648 0.5382
H -0.5277 -4.4782 -1.6357
H -1.4282 -3.6056 0.7061
C -1.2567 -0.1420 -1.9647
N 4.4694 0.6701 1.4941
C -0.9719 -2.6663 -2.6866
C 0.8272 3.6037 3.9435
H -1.6580 0.3251 2.0456
C 0.2749 -2.9119 -0.4068
H -3.1908 0.8441 -2.0516
C 2.1997 1.3851 1.9352
S 1.5613 4.1039 2.3698
H 0.8721 -3.6718 -2.3029
C -0.5635 -1.1949 -2.8537
H 0.9640 -3.5989 0.0891
N -0.1797 1.6228 1.4900
C -2.6478 0.0518 -2.5629
H 4.3316 4.0054 1.9194
H -3.2603 0.1575 -4.6617
H 2.8692 -0.6207 1.6473
H 0.2215 4.4462 4.2691
H -3.2309 -0.8674 -2.4841
C 3.9688 2.9914 1.8350
H -2.6147 -1.9867 -0.6253
H 0.8413 -1.9869 -0.5410
C 2.6160 2.7192 2.0314
H -2.1632 1.4469 -4.1429
H 0.5212 -1.1079 -2.7625

Structure: CSc1ccncc1C(=O)NCO[C@H]1CCCCC[C@H]2SCC[C@H]21

50
C18H26N2O2S2
H -2.1245 -1.1923 3.4932
H 0.7209 6.5410 -0.3888
C 0.4115 5.5365 -0.6479
H -3.2317 -1.1188 0.2638
H -0.8757 -0.5147 -0.3801
C -1.0273 1.7362 -1.7292
C 3.1469 2.4078 0.6636
C 0.5022 -2.0608 0.2520
C 2.8568 -2.5128 0.6874
H -2.3311 -2.2082 -1.7137
H -1.7190 -0.4634 -2.7593
H -3.3727 -2.6256 2.3452
H -2.1497 4.0698 -1.9787
H 0.0029 -2.5629 2.9912
H 0.7337 1.1541 -2.5874
C -2.4598 -2.4351 1.7798
C -1.1693 4.1826 -1.5341
S 1.8120 1.7496 -0.3407
H -1.5374 -3.4452 -0.7641
C -0.1889 -1.5271 2.6971
N -0.2246 0.8903 -2.4314
O -0.0358 -1.4332 -2.0190
H 2.1432 -1.2695 -0.9038
H 2.7549 2.9281 1.5342
C -0.5941 -1.5231 -0.6979
C -1.6905 -1.3112 2.4996
C 0.8506 3.1751 -0.7069
C -2.8799 -2.1520 0.3364
S 2.4607 -1.3132 1.9875
C -1.8434 -2.3952 -0.7552
H 1.8563 -2.9838 -1.1844
H 3.8913 -2.3711 0.3822
H -1.8618 -0.3593 1.9879
C 1.8691 -2.2067 -0.4208
C 0.6920 -1.1808 1.5037
H 3.8025 3.0563 0.0883
H -1.8863 -3.3658 1.8243
H 0.5285 -0.1367 1.2331
H 2.7375 -3.5273 1.0670
N -0.7874 5.4201 -1.2226
O -2.1930 1.4887 -1.4708
H 3.6933 1.5271 0.9935
H 2.1949 4.6556 0.1202
H 0.1408 -0.9082 3.5340
H -3.7394 -2.7834 0.1023
H 0.2053 -3.0568 0.5964
C 1.2503 4.4680 -0.3653
C -0.4035 3.0375 -1.3238
H -0.3007 -0.6389 -3.8272
C -0.6305 -0.4414 -2.8108

Structure: CSc1ccncc1C(=O)NCO[C@H]1CCCCC[C@H]2SCC[C@@H]21